## Bond strengths of CC(=O)CC(C#N)Cc1ccccc1 (calculated, gas phase, 298.15 K, ±0.6 kcal/mol)

bond: radicals formed; bond dissociation enthalpy (kcal/mol)
C-C: [CH3] (methyl radical) + N#CC(C[C]=O)Cc1ccccc1; 86.4
C-C: C[C]=O (acetyl radical) + [CH2]C(C#N)Cc1ccccc1; 86.1
C-C: [CH2]C(C)=O + N#C[CH]Cc1ccccc1; 78.0
C-C: CC(=O)C[CH]Cc1ccccc1 + [C]#N; 119.8
C-C: CC(=O)C[CH]C#N + [CH2]c1ccccc1 (benzyl radical); 71.3
C-C: [CH2]C(C#N)CC(C)=O + [c]1ccccc1 (phenyl radical); 105.2
C-H: [CH2]C(=O)CC(C#N)Cc1ccccc1 + [H] (hydrogen atom); 97.1
C-H: CC(=O)[CH]C(C#N)Cc1ccccc1 + [H] (hydrogen atom); 94.1
C-H: CC(=O)C[C](C#N)Cc1ccccc1 + [H] (hydrogen atom); 91.0
C-H: CC(=O)CC(C#N)[CH]c1ccccc1 + [H] (hydrogen atom); 90.9
C-H: CC(=O)CC(C#N)Cc1[c]cccc1 + [H] (hydrogen atom); 112.5
C-H: CC(=O)CC(C#N)Cc1c[c]ccc1 + [H] (hydrogen atom); 112.8
C-H: CC(=O)CC(C#N)Cc1cc[c]cc1 + [H] (hydrogen atom); 113.0